## Enthalpies of homolysis of CC(C)(C)c1nc2ccc(Br)cc2[nH]1 (computed, gas phase, 298.15 K, ±0.6 kcal/mol)

bond: radicals formed, enthalpy of homolysis (kcal/mol)
C-C: [CH3] + C[C](C)c1nc2ccc(Br)cc2[nH]1, 75.3
C-C: C[C](C)C + Brc1ccc2n[c][nH]c2c1, 106.7
C-Br: CC(C)(C)c1nc2cc[c]cc2[nH]1 + [Br], 82.4
C-H: [CH2]C(C)(C)c1nc2ccc(Br)cc2[nH]1 + [H], 101.8
C-H: CC(C)(C)c1nc2[c]cc(Br)cc2[nH]1 + [H], 114.5
C-H: CC(C)(C)c1nc2c[c]c(Br)cc2[nH]1 + [H], 114.3
C-H: CC(C)(C)c1nc2ccc(Br)[c]c2[nH]1 + [H], 114.5
N-H: CC(C)(C)C1=Nc2ccc(Br)cc2[N]1 + [H], 99.2